# Conformers (computed, isolated molecules, atoms numbered as in the SMILES, hydrogens last, from a machine-learned potential, ±0.1 kcal/mol)

## CC(C)(C)N(C(=O)[C@@H]1C[C@@]2(Cl)CCC[C@@H]12)[C@H]1SCS[C@@H]2CCC[C@@H]21

conformer	shape	energy above the lowest (kcal/mol)
1	C1-C2-N5-C6 53°; C2-N5-C6-O7 14°; N5-C6-C8-C9 -132°; C2-N5-C16-S17 104°	0.00
2	C1-C2-N5-C6 54°; C2-N5-C6-O7 14°; N5-C6-C8-C9 -126°; C2-N5-C16-S17 101°	0.69
3	C1-C2-N5-C6 76°; C2-N5-C6-O7 -15°; N5-C6-C8-C9 -154°; C2-N5-C16-S17 -75°	1.88

## CC(C)(C)N(C(=O)[C@@H]1C[C@]2(Cl)CCC[C@@H]12)[C@@H]1SCS[C@@H]2CCC[C@@H]12

conformer	shape	energy above the lowest (kcal/mol)
1	C1-C2-N5-C6 67°; C2-N5-C6-O7 -12°; N5-C6-C8-C9 -145°; C2-N5-C16-S17 -100°; N5 on C16 equatorial; C21 on C20 equatorial; C23 on C24 equatorial	0.00
2	C1-C2-N5-C6 179°; C2-N5-C6-O7 9°; N5-C6-C8-C9 -78°; C2-N5-C16-S17 69°; N5 on C16 equatorial; C21 on C20 equatorial; C23 on C24 equatorial	2.14
3	C1-C2-N5-C6 55°; C2-N5-C6-O7 4°; N5-C6-C8-C9 166°; C2-N5-C16-S17 66°; N5 on C16 equatorial; C21 on C20 equatorial; C23 on C24 equatorial	3.52
4	C1-C2-N5-C6 -172°; C2-N5-C6-O7 -13°; N5-C6-C8-C9 -146°; C2-N5-C16-S17 -99°	3.56
5	C1-C2-N5-C6 65°; C2-N5-C6-O7 -2°; N5-C6-C8-C9 -179°; C2-N5-C16-S17 64°	5.45

## CC(C)(C)N(C(=O)N1CC[C@@H](/C=N/O)C1)[C@@H]1CNCSC1

conformer	shape	energy above the lowest (kcal/mol)
1	C1-C2-N5-C6 78°; C2-N5-C6-O7 -43°; N5-C6-N8-C9 -175°; C10-C11-C12-N13 3°; C12-N13-O14-H37 -179°; N5 on C16 equatorial	0.00
2	C1-C2-N5-C6 160°; C2-N5-C6-O7 51°; N5-C6-N8-C9 -179°; C10-C11-C12-N13 -126°; C12-N13-O14-H37 179°; N5 on C16 equatorial	1.91
3	C1-C2-N5-C6 70°; C2-N5-C6-O7 -21°; N5-C6-N8-C9 -177°; C10-C11-C12-N13 122°; C12-N13-O14-H37 -180°; N5 on C16 equatorial	2.82
4	C1-C2-N5-C6 168°; C2-N5-C6-O7 21°; N5-C6-N8-C9 35°; C10-C11-C12-N13 -114°; C12-N13-O14-H37 179°; N5 on C16 equatorial	3.28
5	C1-C2-N5-C6 33°; C2-N5-C6-O7 76°; N5-C6-N8-C9 -6°; C10-C11-C12-N13 -118°; C12-N13-O14-H37 179°; N5 on C16 equatorial	3.62

## CC(C)(C)N(C(=O)N1CC[C@@H](/C=N/O)C1)[C@H]1CNCSC1

conformer	shape	energy above the lowest (kcal/mol)
1	C1-C2-N5-C6 159°; C2-N5-C6-O7 44°; N5-C6-N8-C9 26°; C10-C11-C12-N13 -121°; C12-N13-O14-H37 179°; N5 on C16 equatorial	0.00
2	C1-C2-N5-C6 69°; C2-N5-C6-O7 -21°; N5-C6-N8-C9 -177°; C10-C11-C12-N13 -125°; C12-N13-O14-H37 -179°; N5 on C16 equatorial	0.15
3	C1-C2-N5-C6 72°; C2-N5-C6-O7 88°; N5-C6-N8-C9 -174°; C10-C11-C12-N13 -130°; C12-N13-O14-H37 -179°; N5 on C16 equatorial	1.92
4	C1-C2-N5-C6 166°; C2-N5-C6-O7 25°; N5-C6-N8-C9 -177°; C10-C11-C12-N13 116°; C12-N13-O14-H37 -179°	2.50
5	C1-C2-N5-C6 139°; C2-N5-C6-O7 86°; N5-C6-N8-C9 -6°; C10-C11-C12-N13 -5°; C12-N13-O14-H37 180°; N5 on C16 axial	3.43

## CC(C)(C)N(C(=O)N1CC[C@@H](/C=N\O)C1)[C@@H]1CNCSC1

conformer	shape	energy above the lowest (kcal/mol)
1	C1-C2-N5-C6 168°; C2-N5-C6-O7 20°; N5-C6-N8-C9 179°; C10-C11-C12-N13 -172°; C12-N13-O14-H37 179°; N5 on C16 equatorial	0.00
2	C1-C2-N5-C6 -32°; C2-N5-C6-O7 -76°; N5-C6-N8-C9 -178°; C10-C11-C12-N13 61°; C12-N13-O14-H37 -180°; N5 on C16 equatorial	3.27
3	C1-C2-N5-C6 82°; C2-N5-C6-O7 -71°; N5-C6-N8-C9 -180°; C10-C11-C12-N13 -165°; C12-N13-O14-H37 178°	3.43
4	C1-C2-N5-C6 1°; C2-N5-C6-O7 -121°; N5-C6-N8-C9 29°; C10-C11-C12-N13 -102°; C12-N13-O14-H37 -178°; N5 on C16 equatorial	4.94

## CC(C)(C)N(C(=O)N[C@@H]1CC[C@@H]2CCCC[C@@H]21)[C@@H]1CCCNC1

conformer	shape	energy above the lowest (kcal/mol)
1	C1-C2-N5-C6 79°; C2-N5-C6-O7 -28°; N5-C6-N8-C9 177°; C6-N8-C9-C10 -74°; C2-N5-C18-C19 -125°	0.00
2	C1-C2-N5-C6 73°; C2-N5-C6-O7 -16°; N5-C6-N8-C9 -173°; C6-N8-C9-C10 -174°; C2-N5-C18-C19 50°	1.46
3	C1-C2-N5-C6 54°; C2-N5-C6-O7 -81°; N5-C6-N8-C9 -177°; C6-N8-C9-C10 -69°; C2-N5-C18-C19 -171°; C11 on C12 equatorial; C9 on C17 axial; N5 on C18 equatorial	2.13
4	C1-C2-N5-C6 -171°; C2-N5-C6-O7 166°; N5-C6-N8-C9 167°; C6-N8-C9-C10 -76°; C2-N5-C18-C19 -103°	2.89
5	C1-C2-N5-C6 149°; C2-N5-C6-O7 74°; N5-C6-N8-C9 179°; C6-N8-C9-C10 -135°; C2-N5-C18-C19 -179°	3.21